# Computed bond dissociation enthalpy by substituent (gas phase, 298.15 K, ±0.4 kcal/mol)

substituent: molecule | product | bond dissociation enthalpy (kcal/mol)
- 2-furyl: CC=C=CCc1ccco1 | CC=C=C[CH]c1ccco1 + [H] | 76.3
- ethynyl: C#CCC=C=CC | C#C[CH]C=C=CC + [H] | 79.2
- cyano: CC=C=CCC#N | CC=C=C[CH]C#N + [H] | 81.9
- chloro: CC=C=CCCl | CC=C=C[CH]Cl + [H] | 86.7
- H: CC=C=CC | [CH2]C=C=CC + [H] | 88.9

- mercapto: NCCCCS | NCC[CH]CS + [H] | 97.8
- tert-butyl: CC(C)(C)CCCCN | CC(C)(C)C[CH]CCN + [H] | 98.1
- acetyl: CC(=O)CCCCN | CC(=O)C[CH]CCN + [H] | 98.4
- cyclopropyl: NCCCCC1CC1 | NCC[CH]CC1CC1 + [H] | 99.1
- nitro: NCCCC[N+](=O)[O-] | NCC[CH]C[N+](=O)[O-] + [H] | 99.4

- 2-furyl: CC(=O)C=C=Cc1ccco1 | CC(=O)[C]=C=Cc1ccco1 + [H] | 83.3
- vinyl: C=CC=C=CC(C)=O | C=CC=C=[C]C(C)=O + [H] | 85.7
- propynyl: CC#CC=C=CC(C)=O | CC#CC=C=[C]C(C)=O + [H] | 86.6
- methyl: CC=C=CC(C)=O | CC=C=[C]C(C)=O + [H] | 91.3
- H: C=C=CC(C)=O | C=C=[C]C(C)=O + [H] | 92.5